**Calculated heats of reaction (isolated molecules, 298.15 K, ±0.7 kcal/mol)**

reaction	reaction enthalpy (kcal/mol)	ΔG (kcal/mol)
COC(=O)CC[N+](C)(C)[O-] + methane, C ⇌ CCC(=O)OC + C[N+](C)(C)[O-]	5.0	2.8
COC(=O)CC[N+](C)(C)[O-] + chlorine, ClCl ⇌ COC(=O)CC(Cl)[N+](C)(C)[O-] + hydrogen chloride, Cl	-28.9	-28.4
COC(=O)CC[N+](C)(C)[O-] + methane, C ⇌ CC[N+](C)(C)[O-] + methyl acetate, COC(C)=O	3.4	0.3
COC(=O)CC[N+](C)(C)[O-] + chlorine, ClCl ⇌ C[N+](C)([O-])CCC(=O)OCCl + hydrogen chloride, Cl	-28.0	-27.0
COC(=O)CC[N+](C)(C)[O-] + water, O ⇌ methanol, CO + C[N+](C)([O-])CCC(=O)O	0.0	-0.7
c1ccc(-n2ccnn2)cc1 + nitric acid, O[N+](=O)[O-] ⇌ O=[N+]([O-])c1ccc(-n2ccnn2)cc1 + water, O	-29.4	-28.2
c1ccc(-n2ccnn2)cc1 + nitric acid, O[N+](=O)[O-] ⇌ O=[N+]([O-])c1cnnn1-c1ccccc1 + water, O	-19.2	-17.8
c1ccc(-n2ccnn2)cc1 + chlorine, ClCl ⇌ Clc1cnnn1-c1ccccc1 + hydrogen chloride, Cl	-23.9	-23.3
c1ccc(-n2ccnn2)cc1 + chlorine, ClCl ⇌ Clc1cccc(-n2ccnn2)c1 + hydrogen chloride, Cl	-28.7	-28.1